# Heats of reaction (computed, isolated molecules, 298.15 K, from a machine-learned potential, ±0.8 kcal/mol)

| reaction | type | ΔH (kcal/mol) |
| --- | --- | --- |
| COC(=O)c1csc(SC)n1 + chlorine, ClCl → COC(=O)c1csc(SCCl)n1 + hydrogen chloride, Cl | chlorination of a saturated carbon | -25.1 |
| COC(=O)c1csc(SC)n1 + water, O → methanol, CO + CSc1nc(C(=O)O)cs1 | hydrolysis of the C(=O)-O bond | 4.1 |
| COC(=O)c1csc(SC)n1 + nitric acid, O[N+](=O)[O-] → COC(=O)c1nc(SC)sc1[N+](=O)[O-] + water, O | nitration of the aromatic ring with nitric acid | -18.7 |
| COC(=O)c1csc(SC)n1 + chlorine, ClCl → CSc1nc(C(=O)OCCl)cs1 + hydrogen chloride, Cl | chlorination of a saturated carbon | -28.0 |
| COC(=O)c1nc(Br)cs1 + water, O → methanol, CO + O=C(O)c1nc(Br)cs1 | hydrolysis of the C(=O)-O bond | 4.0 |
| COC(=O)c1nc(Br)cs1 + methane, C → methyl formate, COC=O + Cc1nc(Br)cs1 | exchange of groups with methane | 4.0 |
| COC(=O)c1nc(Br)cs1 + chlorine, ClCl → COC(=O)c1nc(Br)c(Cl)s1 + hydrogen chloride, Cl | chlorination of the aromatic ring | -23.8 |
| COC(=O)c1nc(Br)cs1 + hydrogen chloride, Cl → COC(=O)c1nc(Cl)cs1 + hydrogen bromide, Br | exchange of bromine for chlorine | 0.9 |
| COC(=O)c1nc(C(=O)O)cs1 + chlorine, ClCl → COC(=O)c1nc(C(=O)O)c(Cl)s1 + hydrogen chloride, Cl | chlorination of the aromatic ring | -21.9 |
| COC(=O)c1nc(C(=O)O)cs1 + methane, C → methyl formate, COC=O + Cc1nc(C(=O)O)cs1 | exchange of groups with methane | 3.7 |
| COC(=O)c1nc(C(=O)O)cs1 → COC(=O)c1nccs1 + carbon dioxide, O=C=O | loss of carbon dioxide | -5.1 |
| COC(=O)c1nc(C(=O)O)cs1 + methanol, CO → COC(=O)c1csc(C(=O)OC)n1 + water, O | esterification with methanol | -3.8 |
| COC(=O)c1nc(C(C)(C)C)cs1 + chlorine, ClCl → COC(=O)c1nc(C(C)(C)CCl)cs1 + hydrogen chloride, Cl | chlorination of a saturated carbon | -28.9 |
| COC(=O)c1nc(C(C)(C)C)cs1 + chlorine, ClCl → COC(=O)c1nc(C(C)(C)C)c(Cl)s1 + hydrogen chloride, Cl | chlorination of the aromatic ring | -22.3 |
| COC(=O)c1nc(C(C)(C)C)cs1 + water, O → CC(C)(C)c1csc(C(=O)O)n1 + methanol, CO | hydrolysis of the C(=O)-O bond | 3.4 |
| COC(=O)c1nc(C(C)(C)C)cs1 + chlorine, ClCl → CC(C)(C)c1csc(C(=O)OCCl)n1 + hydrogen chloride, Cl | chlorination of a saturated carbon | -27.7 |
| COC(=O)c1nc(C(C)=O)cs1 + hydrogen, [H][H] → COC(=O)c1nc(C(C)O)cs1 | hydrogenation of the C=O bond | -12.8 |
| COC(=O)c1nc(C(C)=O)cs1 + water, O → CC(=O)c1csc(C(=O)O)n1 + methanol, CO | hydrolysis of the C(=O)-O bond | 4.4 |
| COC(=O)c1nc(C(C)=O)cs1 + nitric acid, O[N+](=O)[O-] → COC(=O)c1nc(C(C)=O)c([N+](=O)[O-])s1 + water, O | nitration of the aromatic ring with nitric acid | -14.8 |
| COC(=O)c1nc(C(C)=O)cs1 + water, O → COC(=O)c1nc(C(C)(O)O)cs1 | hydration of the carbonyl group | -2.7 |
| COC(=O)c1nc(C(C)C)cs1 + nitric acid, O[N+](=O)[O-] → COC(=O)c1nc(C(C)C)c([N+](=O)[O-])s1 + water, O | nitration of the aromatic ring with nitric acid | -22.8 |
| COC(=O)c1nc(C(C)C)cs1 + chlorine, ClCl → CC(C)c1csc(C(=O)OCCl)n1 + hydrogen chloride, Cl | chlorination of a saturated carbon | -27.1 |
| COC(=O)c1nc(C(C)C)cs1 + methane, C → propane, CCC + COC(=O)c1nc(C)cs1 | exchange of groups with methane | 4.4 |
| COC(=O)c1nc(C(C)C)cs1 + chlorine, ClCl → COC(=O)c1nc(C(C)CCl)cs1 + hydrogen chloride, Cl | chlorination of a saturated carbon | -28.9 |
| COC(=O)c1nc(C(N)=O)cs1 + chlorine, ClCl → NC(=O)c1csc(C(=O)OCCl)n1 + hydrogen chloride, Cl | chlorination of a saturated carbon | -27.3 |
| COC(=O)c1nc(C(N)=O)cs1 + water, O → COC(=O)c1nc(C(=O)O)cs1 + ammonia, N | hydrolysis of the C(=O)-N bond | 4.8 |
| COC(=O)c1nc(C(N)=O)cs1 + methane, C → COC(=O)c1nc(C)cs1 + formamide, NC=O | exchange of groups with methane | 9.9 |
| COC(=O)c1nc(C(N)=O)cs1 + nitric acid, O[N+](=O)[O-] → COC(=O)c1nc(C(N)=O)c([N+](=O)[O-])s1 + water, O | nitration of the aromatic ring with nitric acid | -14.4 |
| COC(=O)c1nc(Cc2ccccc2)cs1 + chlorine, ClCl → COC(=O)c1nc(Cc2ccccc2)c(Cl)s1 + hydrogen chloride, Cl | chlorination of the aromatic ring | -24.6 |
| COC(=O)c1nc(Cc2ccccc2)cs1 + chlorine, ClCl → O=C(OCCl)c1nc(Cc2ccccc2)cs1 + hydrogen chloride, Cl | chlorination of a saturated carbon | -26.3 |
| COC(=O)c1nc(Cc2ccccc2)cs1 + nitric acid, O[N+](=O)[O-] → COC(=O)c1nc(Cc2cccc([N+](=O)[O-])c2)cs1 + water, O | nitration of the aromatic ring with nitric acid | -30.3 |
| COC(=O)c1nc(Cc2ccccc2)cs1 + water, O → methanol, CO + O=C(O)c1nc(Cc2ccccc2)cs1 | hydrolysis of the C(=O)-O bond | 4.4 |